# Conformers (computed, isolated molecules, atoms numbered as in the SMILES, hydrogens last, ±0.4 kJ/mol)

## O=C(CS(=O)(=O)c1cnn[nH]1)Oc1ncns1

conformer	shape	energy above the lowest (kJ/mol)
1	O1-C2-C3-S4 122°; C2-C3-S4-O5 -162°; C3-S4-C7-C8 102°; O1-C2-O12-C13 -20°; C2-O12-C13-N14 -157°; hydrogen bond N11-H···N14 2.16 Å	0.00
2	O1-C2-C3-S4 -100°; C2-C3-S4-O5 -60°; C3-S4-C7-C8 102°; O1-C2-O12-C13 27°; C2-O12-C13-N14 53°; hydrogen bond N11-H···N14 2.00 Å	8.52
3	O1-C2-C3-S4 31°; C2-C3-S4-O5 176°; C3-S4-C7-C8 -109°; O1-C2-O12-C13 8°; C2-O12-C13-N14 79°; hydrogen bond N11-H···O1 2.23 Å	19.55
4	O1-C2-C3-S4 28°; C2-C3-S4-O5 45°; C3-S4-C7-C8 -108°; O1-C2-O12-C13 8°; C2-O12-C13-N14 74°; hydrogen bond N11-H···O1 2.22 Å	19.56

## C[Si](C)(C)/C=N/C(=O)CF

conformer	shape	energy above the lowest (kJ/mol)
1	C1-Si2-C5-N6 126°; C5-N6-C7-O8 -65°; N6-C7-C9-F10 -26°	0.00
2	C1-Si2-C5-N6 -119°; C5-N6-C7-O8 -40°; N6-C7-C9-F10 -176°	0.06
3	C1-Si2-C5-N6 85°; C5-N6-C7-O8 65°; N6-C7-C9-F10 27°	1.45

## C[Si](C)(C)/C=N\C(=O)CF

conformer	shape	energy above the lowest (kJ/mol)
1	C1-Si2-C5-N6 33°; C5-N6-C7-O8 75°; N6-C7-C9-F10 28°	0.00
2	C1-Si2-C5-N6 -157°; C5-N6-C7-O8 -60°; N6-C7-C9-F10 -177°	2.40

## CC[C@@H](S[C@@]1(F)C[C@@H]2CCC[C@H]2O1)C(N)=O

conformer	shape	energy above the lowest (kJ/mol)
1	C1-C2-C3-S4 174°; C2-C3-S4-C5 -130°; C3-S4-C5-F6 64°; C2-C3-C14-N15 155°; C3-C14-N15-H33 168°; hydrogen bond N15-H···O13 2.07 Å	0.00
2	C1-C2-C3-S4 -56°; C2-C3-S4-C5 -130°; C3-S4-C5-F6 59°; C2-C3-C14-N15 179°; C3-C14-N15-H33 2°; hydrogen bond N15-H···O13 1.99 Å	4.07
3	C1-C2-C3-S4 71°; C2-C3-S4-C5 -157°; C3-S4-C5-F6 176°; C2-C3-C14-N15 -84°; C3-C14-N15-H33 -179°	6.02
4	C1-C2-C3-S4 55°; C2-C3-S4-C5 76°; C3-S4-C5-F6 175°; C2-C3-C14-N15 169°; C3-C14-N15-H33 28°	6.59
5	C1-C2-C3-S4 178°; C2-C3-S4-C5 -169°; C3-S4-C5-F6 -56°; C2-C3-C14-N15 -77°; C3-C14-N15-H33 -27°	7.14